## Calculated heats of reaction (gas phase, 298.15 K, ±3 kJ/mol)

| reaction | type | ΔH (kJ/mol) | Gibbs energy of reaction (kJ/mol) | log10 K |
| --- | --- | --- | --- | --- |
| CSc1cc(-c2ccccc2)no1 + O[N+](=O)[O-] (nitric acid) → CSc1onc(-c2ccccc2)c1[N+](=O)[O-] + O (water) | nitration of the aromatic ring with nitric acid | -103 | -95 | 16.6 |
| CSc1cc(-c2ccccc2)no1 + ClCl (chlorine) → CSc1cc(-c2ccccc2Cl)no1 + Cl (hydrogen chloride) | chlorination of the aromatic ring | -115 | -111 | 19.4 |
| CSc1cc(-c2ccccc2)no1 + OO (hydrogen peroxide) → CS(=O)c1cc(-c2ccccc2)no1 + O (water) | oxidation of the sulfur atom with hydrogen peroxide | -195 | -188 | 33.0 |
| CSc1cc(-c2ccccc2)no1 + O[N+](=O)[O-] (nitric acid) → CSc1cc(-c2ccc([N+](=O)[O-])cc2)no1 + O (water) | nitration of the aromatic ring with nitric acid | -126 | -120 | 21.1 |
| CSc1cc(-c2ccccc2)no1 + ClCl (chlorine) → CSc1cc(-c2cccc(Cl)c2)no1 + Cl (hydrogen chloride) | chlorination of the aromatic ring | -122 | -120 | 21.0 |
| CSc1cc(-c2ccccc2)no1 + ClCl (chlorine) → ClCSc1cc(-c2ccccc2)no1 + Cl (hydrogen chloride) | chlorination of a saturated carbon | -108 | -104 | 18.2 |
| CSc1cc(C(C)=O)no1 + OO (hydrogen peroxide) → CC(=O)c1cc(S(C)=O)on1 + O (water) | oxidation of the sulfur atom with hydrogen peroxide | -189 | -184 | 32.2 |
| CSc1cc(C(C)=O)no1 + O (water) → CSc1cc(C(C)(O)O)no1 | hydration of the carbonyl group | -13 | 36 | -6.3 |
| CSc1cc(C(C)=O)no1 + CO (methanol) → COC(C)(O)c1cc(SC)on1 | addition of methanol to the carbonyl group | -34 | 23 | -4.0 |
| CSc1cc(C(C)=O)no1 + ClCl (chlorine) → CC(=O)c1cc(SCCl)on1 + Cl (hydrogen chloride) | chlorination of a saturated carbon | -105 | -103 | 18.0 |
| CSc1cc(C(C)=O)no1 + CN (methylamine) → CN=C(C)c1cc(SC)on1 + O (water) | imine formation with methylamine | -11 | -6 | 1.1 |
| CSc1cc(C(C)=O)no1 + [H][H] (hydrogen) → CSc1cc(C(C)O)no1 | hydrogenation of the C=O bond | -57 | -20 | 3.5 |
| CSc1cc(C(C)=O)no1 + ClCl (chlorine) → CSc1cc(C(=O)CCl)no1 + Cl (hydrogen chloride) | chlorination of a saturated carbon | -98 | -95 | 16.6 |
| CSc1cc(C(C)=O)no1 + C (methane) → CC (ethane) + CSc1cc(C=O)no1 | exchange of groups with methane | 45 | 43 | -7.6 |